Reaction energies (computed, gas phase, 298.15 K, from a machine-learned potential, ±0.6 kcal/mol)

{"reaction": "NC(C(=O)OCO)[N+](=O)[O-] + C -> CC(=O)OCO + NC[N+](=O)[O-]", "delta_h_kcal_per_mol": -0.7}
{"reaction": "NC(C(=O)OCO)[N+](=O)[O-] -> NC(C(=O)OC=O)[N+](=O)[O-] + [H][H]", "delta_h_kcal_per_mol": 15.8}
{"reaction": "NC(C(=O)OCO)[N+](=O)[O-] + ClCl -> NC(C(=O)OC(O)Cl)[N+](=O)[O-] + Cl", "delta_h_kcal_per_mol": -28.4}
{"reaction": "NC(C(=O)OCO)[N+](=O)[O-] + C -> CC(N)[N+](=O)[O-] + O=COCO", "delta_h_kcal_per_mol": 0.8}
{"reaction": "CC(CF)OC(=O)CCC(=O)O + O -> CC(O)CF + O=C(O)CCC(=O)O", "delta_h_kcal_per_mol": 2.6}
{"reaction": "CC(CF)OC(=O)CCC(=O)O + C -> CCCC(=O)OC(C)CF + O=CO", "delta_h_kcal_per_mol": 10.9}
{"reaction": "CC(CF)OC(=O)CCC(=O)O + ClCl -> CC(Cl)(CF)OC(=O)CCC(=O)O + Cl", "delta_h_kcal_per_mol": -27.3}
{"reaction": "CC(CF)OC(=O)CCC(=O)O + CO -> COC(=O)CCC(=O)OC(C)CF + O", "delta_h_kcal_per_mol": -4.7}
{"reaction": "COC(C)(C)C[N+](=O)[O-] + ClCl -> CC(C)(C[N+](=O)[O-])OCCl + Cl", "delta_h_kcal_per_mol": -31.2}
{"reaction": "COC(C)(C)C[N+](=O)[O-] + C -> CC[N+](=O)[O-] + COC(C)C", "delta_h_kcal_per_mol": 3.8}
{"reaction": "COC(C)(C)C[N+](=O)[O-] + 3 [H][H] -> COC(C)(C)CN + 2 O", "delta_h_kcal_per_mol": -104.3}
{"reaction": "COC(C)(C)C[N+](=O)[O-] + ClCl -> COC(C)(C)C(Cl)[N+](=O)[O-] + Cl", "delta_h_kcal_per_mol": -24.3}